A relaxed molecule, calculated positions (Å). Atoms in the order of the SMILES, hydrogens last

atom x y z
O1 2.294 -3.187 0.259
C2 2.191 -2.012 0.043
O3 3.210 -1.145 0.043
C4 0.860 -1.322 -0.226
N5 0.040 -1.539 0.896
C6 -1.288 -0.928 0.824
C7 -1.193 0.574 0.803
C8 -1.704 1.304 -0.264
C9 -1.613 2.694 -0.281
C10 -1.005 3.362 0.772
C11 -0.483 2.638 1.842
C12 -0.574 1.252 1.856
O13 0.258 -1.927 -1.416
C14 0.641 -1.415 -2.591
F15 1.968 -1.474 -2.766
F16 0.298 -0.128 -2.727
F17 0.061 -2.100 -3.559
H18 4.008 -1.651 0.242
H19 0.989 -0.257 -0.409
H20 -0.002 -2.528 1.107
H21 -1.847 -1.270 -0.052
H22 -1.829 -1.253 1.712
H23 -2.169 0.783 -1.091
H24 -2.013 3.249 -1.119
H25 -0.931 4.440 0.762
H26 -0.007 3.154 2.664
H27 -0.161 0.686 2.679

Bonds of each atom but hydrogen, with their lengths:
O1: C2 1.199
C2: O1 1.199, O3 1.338, C4 1.523
O3: C2 1.338, H18 0.966
C4: C2 1.523, N5 1.407, O13 1.464, H19 1.088
N5: C4 1.407, C6 1.464, H20 1.012
C6: N5 1.464, C7 1.505, H21 1.094, H22 1.089
C7: C6 1.505, C8 1.390, C12 1.397
C8: C7 1.390, C9 1.393, H23 1.082
C9: C8 1.393, C10 1.387, H24 1.082
C10: C9 1.387, C11 1.393, H25 1.081
C11: C10 1.393, C12 1.389, H26 1.081
C12: C7 1.397, C11 1.389, H27 1.081
O13: C4 1.464, C14 1.338
C14: O13 1.338, F15 1.340, F16 1.339, F17 1.320
F15: C14 1.340
F16: C14 1.339
F17: C14 1.320

Double bond: O1=C2
Aromatic bonds: C7:C8, C7:C12, C8:C9, C9:C10, C10:C11, C11:C12

SMILES: O=C(O)[C@H](NCc1ccccc1)OC(F)(F)F